One bond to hydrogen stretched or pressed, computed positions (Å) and forces (meV/Å, ±9). Atoms in the order of the SMILES, hydrogens last

| molecule | bond | relaxed length (Å) | length (Å) | force on H, away from its neighbour (meV/Å) | energy above the relaxed shape (meV) |
| --- | --- | --- | --- | --- | --- |
| C#CCC(=O)/N=C/C1CCC1 | C7–H15 | 1.094 | 1.312 | -3761 | 507 |
| OCC/C=C(/O)C1CC1 | C2–H11 | 1.095 | 1.007 | 3606 | 146 |
| C=CC[C@@H]1CCC1=O | C6–H17 | 1.088 | 0.958 | 6402 | 365 |

## C#CCC(=O)/N=C/C1CCC1

22
positions, forces
C 2.005 -1.334 3.095 -37 -101 73
C 2.369 -0.383 2.453 33 93 -63
C 2.805 0.751 1.643 -34 -26 7
C 2.280 0.665 0.218 171 68 -17
O 3.003 0.721 -0.747 -89 -26 79
N 0.882 0.618 0.134 -47 -470 -239
C 0.341 -0.421 -0.360 1987 -2325 -790
C -1.123 -0.526 -0.572 53 -220 -95
C -1.612 -0.510 -2.050 3 29 8
C -2.821 0.326 -1.574 26 -10 14
C -2.021 0.694 -0.304 17 69 -21
H 1.689 -2.165 3.676 11 23 -20
H 3.890 0.799 1.595 6 3 -6
H 2.431 1.677 2.083 5 -1 -6
H 1.071 -1.444 -0.738 -2106 2933 1053
H -1.499 -1.421 -0.072 16 10 -6
H -1.802 -1.466 -2.530 4 -14 -2
H -0.939 0.082 -2.668 -3 -8 8
H -3.154 1.137 -2.216 9 1 4
H -3.670 -0.313 -1.337 -15 -8 7
H -2.548 0.732 0.645 4 -10 9
H -1.452 1.613 -0.437 -14 -10 1

## OCC/C=C(/O)C1CC1

21
positions, forces
O -2.576 0.141 1.011 -24 -140 -11
C -2.043 1.450 1.099 -157 -872 -3279
C -0.667 1.544 0.446 -15 -11 -94
C 0.311 0.643 1.133 -15 34 30
C 0.756 -0.523 0.653 0 -4 -17
O 1.539 -1.308 1.465 -1 8 20
C 0.468 -1.098 -0.687 12 6 6
C 1.635 -1.486 -1.568 -7 5 -9
C 0.755 -0.328 -1.941 12 -15 35
H -1.912 -0.452 1.376 -27 13 -15
H -1.989 1.746 2.060 194 1023 3453
H -2.751 2.099 0.586 13 -20 -74
H -0.769 1.276 -0.604 18 8 2
H -0.327 2.581 0.499 1 -3 2
H 0.625 0.912 2.136 6 -13 -13
H 1.894 -2.019 0.927 6 -18 -15
H -0.385 -1.765 -0.725 -4 -4 -3
H 1.555 -2.397 -2.139 2 -9 -4
H 2.628 -1.248 -1.216 3 2 6
H 0.074 -0.448 -2.768 -13 -2 -20
H 1.173 0.659 -1.824 0 12 1

## C=CC[C@@H]1CCC1=O

18
positions, forces
C -1.388 -0.437 -2.486 -3 13 24
C -1.578 0.158 -1.309 15 -38 11
C -1.159 -0.419 0.007 4 -11 -32
C -0.080 0.421 0.671 -16 -31 -9
C 1.356 0.414 0.076 -43 64 47
C 1.955 0.145 1.483 -3953 4666 -598
C 0.532 -0.134 1.959 -72 100 -51
O 0.065 -0.692 2.912 18 -14 3
H -0.922 -1.412 -2.551 0 -7 1
H -1.697 0.029 -3.409 -2 5 -17
H -2.047 1.136 -1.279 -5 19 -4
H -2.012 -0.483 0.684 -10 0 7
H -0.786 -1.436 -0.139 -8 17 4
H -0.434 1.441 0.842 2 7 10
H 1.497 -0.424 -0.602 17 -25 -5
H 1.676 1.328 -0.414 -11 -2 -7
H 2.578 -0.576 1.583 4153 -4832 628
H 2.360 1.038 1.957 -83 66 -14